Computed bonds broken and formed (isolated molecules, 298.15 K, bond dissociation enthalpies in kJ/mol, machine-learned potential, ±1.9 kJ/mol):

N#Cc1cscc1S + ammonia, N → Nc1cscc1S + hydrogen cyanide, C#N
Broken: C-C in N#Cc1cscc1S 572.8, N-H in ammonia, N 448.6
Formed: C-N in Nc1cscc1S 449.8, C-H in hydrogen cyanide, C#N 528.3
ΔH = 1021.4 - 978.1 = 43.3 kJ/mol

COCCCN + water, O → ethanolamine, NCCO + dimethyl ether, COC
Broken: C-C in COCCCN 363.9, O-H in water, O 496.4
Formed: C-O in ethanolamine, NCCO 404.8, C-H in dimethyl ether, COC 402.0
ΔH = 860.3 - 806.8 = 53.5 kJ/mol

ethynylcyclobutane, C#CC1CCC1 + chloromethane, CCl → propynylcyclobutane, CC#CC1CCC1 + hydrogen chloride, Cl
Broken: C-H in ethynylcyclobutane, C#CC1CCC1 556.8, C-Cl in chloromethane, CCl 349.7
Formed: C-C in propynylcyclobutane, CC#CC1CCC1 523.1, H-Cl in hydrogen chloride, Cl 431.1
ΔH = 906.5 - 954.2 = -47.7 kJ/mol